Distorted molecules, computed positions (Å) and forces (kJ/mol/Å, ±0.9). Atoms in the order of the SMILES, hydrogens last

CC(=O)CCOC(=S)C[SiH3]

Energy above the relaxed shape: 346.3 kJ/mol

| atom | x (Å) | y (Å) | z (Å) | Fx (kJ/mol/Å) | Fy (kJ/mol/Å) | Fz (kJ/mol/Å) |
| --- | --- | --- | --- | --- | --- | --- |
| C1 | -1.390 | -3.105 | -0.429 | -53.2 | 74.2 | -321.0 |
| C2 | -1.338 | -1.596 | -0.565 | 393.5 | 208.4 | -742.8 |
| O3 | -0.671 | -1.070 | -1.795 | -363.3 | -278.1 | 687.9 |
| C4 | -1.970 | -0.605 | 0.339 | -175.7 | 70.4 | -129.0 |
| C5 | -1.457 | 0.835 | 0.164 | -21.9 | -201.2 | -62.2 |
| O6 | -0.081 | 0.804 | 0.652 | -335.8 | -64.3 | -30.3 |
| C7 | 0.466 | 1.957 | 0.554 | 519.9 | -11.5 | 199.0 |
| S8 | -0.013 | 3.347 | -0.050 | -76.5 | 107.7 | -49.9 |
| C9 | 1.971 | 1.731 | 1.127 | -232.9 | 219.2 | -684.2 |
| Si10 | 2.928 | 0.877 | -0.369 | 74.4 | 187.3 | -100.0 |
| H11 | -2.476 | -3.328 | -0.322 | 82.3 | -39.3 | 9.1 |
| H12 | -0.912 | -3.626 | -1.398 | -123.0 | 132.4 | 217.7 |
| H13 | -0.824 | -3.358 | 0.410 | 60.5 | -73.0 | 148.8 |
| H14 | -3.090 | -0.541 | 0.055 | 141.1 | -29.6 | 14.0 |
| H15 | -2.027 | -0.944 | 1.360 | 41.9 | -1.2 | 48.4 |
| H16 | -1.469 | 1.198 | -0.873 | 22.5 | -59.2 | 23.2 |
| H17 | -2.167 | 1.465 | 0.666 | 44.9 | 66.0 | 95.8 |
| H18 | 2.330 | 2.685 | 1.315 | 105.1 | 137.3 | 55.7 |
| H19 | 2.048 | 1.055 | 1.813 | -5.5 | -350.5 | 450.6 |
| H20 | 4.460 | 0.918 | 0.009 | -138.6 | -56.7 | -22.9 |
| H21 | 2.286 | -0.420 | -0.866 | 55.2 | 62.6 | 64.2 |
| H22 | 2.915 | 1.865 | -1.626 | -15.0 | -101.0 | 127.9 |

O=C(CC(F)F)c1ccco1

Energy above the relaxed shape: 55.7 kJ/mol

| atom | x (Å) | y (Å) | z (Å) | Fx (kJ/mol/Å) | Fy (kJ/mol/Å) | Fz (kJ/mol/Å) |
| --- | --- | --- | --- | --- | --- | --- |
| O1 | -0.540 | 1.969 | -0.049 | -1.2 | 2.4 | 0.0 |
| C2 | -0.047 | 0.867 | 0.088 | 0.3 | -2.8 | 0.0 |
| C3 | 1.397 | 0.677 | 0.502 | -0.1 | 0.5 | 2.0 |
| C4 | 2.207 | 1.921 | 0.262 | 2.6 | -1.2 | -1.2 |
| F5 | 2.404 | 2.084 | -1.071 | -0.5 | 0.5 | 0.1 |
| F6 | 3.435 | 1.774 | 0.830 | -0.9 | 0.0 | 0.5 |
| C7 | -0.850 | -0.338 | -0.115 | -1.8 | 0.3 | -1.5 |
| C8 | -2.157 | -0.498 | -0.467 | -14.2 | 1.0 | -3.2 |
| C9 | -2.384 | -1.902 | -0.517 | -334.7 | -183.2 | -89.9 |
| C10 | -1.200 | -2.486 | -0.190 | -8.7 | -19.1 | -2.8 |
| O11 | -0.253 | -1.554 | 0.058 | -0.6 | 0.4 | -0.2 |
| H12 | 1.420 | 0.437 | 1.567 | -0.5 | 0.0 | -0.7 |
| H13 | 1.852 | -0.158 | -0.028 | 0.5 | -0.3 | -0.4 |
| H14 | 1.752 | 2.828 | 0.650 | -0.6 | 0.3 | 0.1 |
| H15 | -2.850 | 0.300 | -0.661 | -0.2 | 0.4 | -0.4 |
| H16 | -3.480 | -2.514 | -0.812 | 360.7 | 199.2 | 97.6 |
| H17 | -0.888 | -3.510 | -0.097 | -0.4 | 1.4 | 0.2 |

COc1ccc(/N=C\C=C\OC(F)(F)F)cc1

Energy above the relaxed shape: 421.4 kJ/mol

| atom | x (Å) | y (Å) | z (Å) | Fx (kJ/mol/Å) | Fy (kJ/mol/Å) | Fz (kJ/mol/Å) |
| --- | --- | --- | --- | --- | --- | --- |
| C1 | 1.031 | -1.776 | -4.585 | -285.5 | 127.0 | -261.4 |
| O2 | 0.577 | -0.592 | -3.996 | 123.4 | -12.5 | -27.0 |
| C3 | 0.154 | -0.704 | -2.711 | -320.4 | 519.9 | -64.1 |
| C4 | -0.404 | -1.805 | -2.042 | 746.9 | -302.6 | -1046.9 |
| C5 | -0.969 | -1.862 | -0.962 | -633.3 | -21.2 | 930.8 |
| C6 | -1.388 | -0.611 | -0.369 | 129.5 | -48.8 | 227.6 |
| N7 | -1.969 | -0.664 | 0.968 | -159.1 | -140.6 | -402.2 |
| C8 | -1.526 | -0.065 | 1.944 | 188.2 | 226.3 | 135.4 |
| C9 | -0.178 | 0.625 | 2.041 | -389.6 | -117.9 | -0.5 |
| C10 | -0.014 | 1.264 | 3.152 | 554.9 | 111.1 | -120.6 |
| O11 | 1.358 | 1.823 | 3.289 | -159.1 | -67.7 | 16.4 |
| C12 | 1.604 | 2.289 | 4.497 | -78.2 | 423.4 | -31.1 |
| F13 | 1.459 | 1.465 | 5.511 | 57.1 | 9.3 | -33.1 |
| F14 | 2.808 | 2.918 | 4.436 | -135.6 | -133.3 | 82.4 |
| F15 | 0.637 | 3.397 | 4.798 | 183.7 | -227.9 | -40.1 |
| C16 | -1.012 | 0.587 | -0.930 | 129.4 | 4.3 | -392.3 |
| C17 | -0.336 | 0.585 | -2.363 | -161.4 | -649.4 | 799.1 |
| H18 | 0.096 | -2.311 | -4.756 | 39.7 | -81.7 | -41.3 |
| H19 | 1.614 | -2.240 | -3.926 | 253.8 | -222.4 | 216.5 |
| H20 | 1.527 | -1.575 | -5.543 | -13.7 | 13.4 | 47.9 |
| H21 | -0.017 | -2.726 | -2.608 | -104.2 | 68.9 | 122.6 |
| H22 | -1.313 | -2.826 | -0.462 | 56.1 | 141.1 | -73.9 |
| H23 | -2.235 | 0.116 | 2.752 | 42.6 | -43.1 | 47.7 |
| H24 | 0.463 | 0.655 | 1.232 | 122.9 | -0.4 | -121.5 |
| H25 | -0.397 | 1.207 | 4.067 | -245.6 | -12.9 | 299.4 |
| H26 | -1.190 | 1.547 | -0.469 | -30.1 | -5.8 | 6.6 |
| H27 | -0.217 | 1.411 | -2.850 | 87.3 | 443.4 | -276.1 |

C=C/C=C/C=C\[Si](C)(C)C

Energy above the relaxed shape: 1033.3 kJ/mol

| atom | x (Å) | y (Å) | z (Å) | Fx (kJ/mol/Å) | Fy (kJ/mol/Å) | Fz (kJ/mol/Å) |
| --- | --- | --- | --- | --- | --- | --- |
| C1 | 2.732 | 2.209 | 3.301 | 646.2 | 681.9 | 64.0 |
| C2 | 2.034 | 1.517 | 2.447 | 378.8 | 511.8 | -230.7 |
| C3 | 1.807 | 1.986 | 1.095 | -781.7 | -1107.2 | 458.3 |
| C4 | 0.988 | 1.074 | 0.478 | -234.1 | -30.0 | -537.4 |
| C5 | 0.653 | 1.176 | -1.104 | -131.1 | -297.1 | 311.9 |
| C6 | -0.151 | 0.319 | -1.839 | 209.9 | 14.7 | 562.3 |
| Si7 | -1.035 | -1.156 | -1.059 | -731.2 | 974.6 | -628.9 |
| C8 | -0.216 | -2.367 | -0.521 | 804.5 | -895.7 | 728.4 |
| C9 | -2.226 | -0.446 | 0.124 | -560.2 | -187.6 | -349.2 |
| C10 | -2.246 | -1.722 | -2.707 | 806.5 | -475.0 | 393.4 |
| H11 | 3.348 | 3.242 | 2.607 | -139.2 | -270.5 | 189.6 |
| H12 | 3.261 | 2.451 | 4.373 | -223.9 | -177.2 | -237.5 |
| H13 | 1.415 | 1.040 | 2.934 | -616.2 | -609.6 | 341.2 |
| H14 | 2.403 | 2.580 | 0.781 | 646.3 | 732.7 | -446.4 |
| H15 | 0.298 | 0.156 | 0.680 | 182.7 | 183.9 | 161.0 |
| H16 | 1.204 | 1.936 | -1.449 | 156.7 | 276.7 | -210.4 |
| H17 | -0.186 | 0.448 | -2.822 | -20.2 | 67.6 | -393.3 |
| H18 | 0.677 | -2.619 | -1.076 | -12.5 | -41.5 | -73.7 |
| H19 | -0.789 | -3.298 | -0.263 | 61.6 | 78.3 | -28.7 |
| H20 | 0.626 | -2.202 | 0.646 | -280.2 | -6.2 | -292.1 |
| H21 | -2.078 | -0.255 | 1.077 | 136.3 | 115.5 | 440.9 |
| H22 | -2.984 | -1.354 | 0.225 | 134.6 | 87.1 | -0.4 |
| H23 | -3.121 | 0.246 | -0.204 | 226.1 | -61.0 | 1.3 |
| H24 | -1.287 | -1.778 | -3.469 | -223.1 | -95.7 | 158.7 |
| H25 | -2.608 | -2.671 | -2.195 | -12.9 | 102.3 | -181.5 |
| H26 | -2.748 | -1.030 | -3.132 | -423.5 | 427.4 | -200.7 |

O=C1OC[C@@H](C(F)(F)F)[C@H]1C(F)(F)F

Energy above the relaxed shape: 107.6 kJ/mol

| atom | x (Å) | y (Å) | z (Å) | Fx (kJ/mol/Å) | Fy (kJ/mol/Å) | Fz (kJ/mol/Å) |
| --- | --- | --- | --- | --- | --- | --- |
| O1 | 2.056 | -0.662 | -2.196 | -203.2 | 44.9 | 311.1 |
| C2 | 1.442 | -0.540 | -1.107 | 156.8 | -51.2 | -582.9 |
| O3 | 2.054 | -0.733 | 0.017 | -32.4 | 61.5 | 285.7 |
| C4 | 1.116 | -0.432 | 1.132 | -50.6 | -304.9 | -123.6 |
| C5 | -0.246 | -0.765 | 0.469 | -56.2 | 314.6 | 19.2 |
| C6 | -1.433 | -0.189 | 1.265 | 86.2 | 125.3 | 214.3 |
| F7 | -1.308 | 1.118 | 1.598 | 77.4 | 22.7 | -90.3 |
| F8 | -1.460 | -0.722 | 2.531 | -25.1 | -98.4 | -117.6 |
| F9 | -2.599 | -0.261 | 0.690 | -51.1 | -106.8 | -38.9 |
| C10 | -0.056 | -0.247 | -0.977 | 220.1 | 326.2 | 309.1 |
| C11 | -0.274 | 1.300 | -1.202 | -88.2 | -117.5 | -352.3 |
| F12 | 0.466 | 2.068 | -0.512 | 136.5 | 104.0 | 182.4 |
| F13 | -1.550 | 1.669 | -1.050 | 25.8 | -37.3 | 5.3 |
| F14 | 0.048 | 1.612 | -2.541 | -58.7 | -85.7 | 165.3 |
| H15 | 1.209 | 0.539 | 1.495 | 20.7 | 161.1 | 17.1 |
| H16 | 1.295 | -1.149 | 1.921 | 36.8 | -0.5 | 7.3 |
| H17 | -0.395 | -1.782 | 0.312 | -14.1 | -187.0 | 42.6 |
| H18 | -0.618 | -0.738 | -1.641 | -180.9 | -170.9 | -253.8 |

O=NO[C@@H]1CCC[C@H](CO)C1

Energy above the relaxed shape: 1107.0 kJ/mol

| atom | x (Å) | y (Å) | z (Å) | Fx (kJ/mol/Å) | Fy (kJ/mol/Å) | Fz (kJ/mol/Å) |
| --- | --- | --- | --- | --- | --- | --- |
| O1 | -2.459 | -3.666 | 1.612 | 58.3 | 427.3 | 124.5 |
| N2 | -2.132 | -2.467 | 1.705 | -39.2 | -582.3 | -246.4 |
| O3 | -1.274 | -2.227 | 0.517 | -250.1 | 73.3 | 200.7 |
| C4 | -0.926 | -0.880 | 0.689 | 450.1 | 63.9 | 14.4 |
| C5 | -1.920 | 0.259 | 0.377 | -101.2 | -867.8 | -468.0 |
| C6 | -1.401 | 1.503 | 0.337 | 1694.8 | -906.3 | 555.8 |
| C7 | 0.164 | 1.571 | -0.541 | -664.4 | -372.0 | -331.1 |
| C8 | 1.049 | 0.403 | -0.317 | -483.3 | 196.5 | 1171.4 |
| C9 | 2.213 | 0.505 | -0.876 | 543.1 | 804.5 | -795.7 |
| O10 | 3.041 | -0.339 | -0.521 | 1084.5 | -833.3 | 304.6 |
| C11 | 0.579 | -1.032 | -0.097 | -1218.1 | 1406.3 | -825.6 |
| H12 | -0.603 | -0.721 | 1.723 | -3.6 | -25.0 | 22.5 |
| H13 | -2.094 | -0.139 | -0.794 | -51.6 | 128.2 | 232.7 |
| H14 | -2.813 | 0.023 | 0.916 | -70.3 | 27.8 | 39.9 |
| H15 | -0.884 | 1.801 | 1.213 | -35.4 | 39.6 | 160.4 |
| H16 | -1.895 | 2.089 | 0.044 | -1158.2 | 1427.2 | -712.6 |
| H17 | -0.178 | 1.433 | -1.610 | -0.4 | 63.3 | 45.2 |
| H18 | 0.321 | 2.565 | -0.413 | 194.2 | 237.2 | 63.9 |
| H19 | 1.280 | 0.805 | 0.782 | 12.5 | -126.4 | -62.4 |
| H20 | 2.028 | 0.186 | -1.863 | -51.1 | 123.3 | -294.1 |
| H21 | 2.808 | 1.657 | -0.792 | -222.2 | -223.1 | -65.3 |
| H22 | 4.013 | -0.508 | -1.076 | -463.1 | 129.5 | 200.8 |
| H23 | 0.990 | -1.666 | 0.317 | 767.3 | -1026.1 | 662.0 |
| H24 | 0.247 | -1.115 | -1.142 | 7.5 | -185.7 | 2.4 |